Enthalpies of homolysis, computed (gas phase, 298.15 K, ±0.02 eV)

CC(C)(C)CCCCS(C)(=O)=O:

{"bond": "C-C", "radicals_formed": "methyl radical ([CH3]) + C[C](C)CCCCS(C)(=O)=O", "enthalpy_of_homolysis_ev": 3.759}
{"bond": "C-C", "radicals_formed": "tert-butyl radical (C[C](C)C) + [CH2]CCCS(C)(=O)=O", "enthalpy_of_homolysis_ev": 3.734}
{"bond": "C-C", "radicals_formed": "[CH2]C(C)(C)C + [CH2]CCS(C)(=O)=O", "enthalpy_of_homolysis_ev": 3.871}
{"bond": "C-C", "radicals_formed": "[CH2]CC(C)(C)C + [CH2]CS(C)(=O)=O", "enthalpy_of_homolysis_ev": 3.811}
{"bond": "C-C", "radicals_formed": "[CH2]CCC(C)(C)C + [CH2]S(C)(=O)=O", "enthalpy_of_homolysis_ev": 4.029}
{"bond": "C-S", "radicals_formed": "[CH2]CCCC(C)(C)C + C[S](=O)=O", "enthalpy_of_homolysis_ev": 3.142}
{"bond": "C-S", "radicals_formed": "CC(C)(C)CCCC[S](=O)=O + methyl radical ([CH3])", "enthalpy_of_homolysis_ev": 3.096}
{"bond": "C-H", "radicals_formed": "[CH2]C(C)(C)CCCCS(C)(=O)=O + hydrogen atom ([H])", "enthalpy_of_homolysis_ev": 4.423}
{"bond": "C-H", "radicals_formed": "CC(C)(C)[CH]CCCS(C)(=O)=O + hydrogen atom ([H])", "enthalpy_of_homolysis_ev": 4.308}
{"bond": "C-H", "radicals_formed": "CC(C)(C)C[CH]CCS(C)(=O)=O + hydrogen atom ([H])", "enthalpy_of_homolysis_ev": 4.273}
{"bond": "C-H", "radicals_formed": "CC(C)(C)CC[CH]CS(C)(=O)=O + hydrogen atom ([H])", "enthalpy_of_homolysis_ev": 4.216}
{"bond": "C-H", "radicals_formed": "CC(C)(C)CCC[CH]S(C)(=O)=O + hydrogen atom ([H])", "enthalpy_of_homolysis_ev": 4.332}
{"bond": "C-H", "radicals_formed": "[CH2]S(=O)(=O)CCCCC(C)(C)C + hydrogen atom ([H])", "enthalpy_of_homolysis_ev": 4.538}

CC(C)CCCCC#N:

{"bond": "C-C", "radicals_formed": "methyl radical ([CH3]) + C[CH]CCCCC#N", "enthalpy_of_homolysis_ev": 3.821}
{"bond": "C-C", "radicals_formed": "isopropyl radical (C[CH]C) + [CH2]CCCC#N", "enthalpy_of_homolysis_ev": 3.778}
{"bond": "C-C", "radicals_formed": "[CH2]C(C)C + [CH2]CCC#N", "enthalpy_of_homolysis_ev": 3.870}
{"bond": "C-C", "radicals_formed": "[CH2]CC(C)C + [CH2]CC#N", "enthalpy_of_homolysis_ev": 3.929}
{"bond": "C-C", "radicals_formed": "[CH2]CCC(C)C + [CH2]C#N", "enthalpy_of_homolysis_ev": 3.626}
{"bond": "C-C", "radicals_formed": "[CH2]CCCC(C)C + [C]#N", "enthalpy_of_homolysis_ev": 5.270}
{"bond": "C-H", "radicals_formed": "[CH2]C(C)CCCCC#N + hydrogen atom ([H])", "enthalpy_of_homolysis_ev": 4.410}
{"bond": "C-H", "radicals_formed": "C[C](C)CCCCC#N + hydrogen atom ([H])", "enthalpy_of_homolysis_ev": 4.197}
{"bond": "C-H", "radicals_formed": "CC(C)[CH]CCCC#N + hydrogen atom ([H])", "enthalpy_of_homolysis_ev": 4.280}
{"bond": "C-H", "radicals_formed": "CC(C)C[CH]CCC#N + hydrogen atom ([H])", "enthalpy_of_homolysis_ev": 4.283}
{"bond": "C-H", "radicals_formed": "CC(C)CC[CH]CC#N + hydrogen atom ([H])", "enthalpy_of_homolysis_ev": 4.343}
{"bond": "C-H", "radicals_formed": "CC(C)CCC[CH]C#N + hydrogen atom ([H])", "enthalpy_of_homolysis_ev": 4.018}

CC(C)CCCCC(C)(C)C:

{"bond": "C-C", "radicals_formed": "methyl radical ([CH3]) + C[CH]CCCCC(C)(C)C", "enthalpy_of_homolysis_ev": 3.813}
{"bond": "C-C", "radicals_formed": "isopropyl radical (C[CH]C) + [CH2]CCCC(C)(C)C", "enthalpy_of_homolysis_ev": 3.778}
{"bond": "C-C", "radicals_formed": "[CH2]C(C)C + [CH2]CCC(C)(C)C", "enthalpy_of_homolysis_ev": 3.849}
{"bond": "C-C", "radicals_formed": "[CH2]CC(C)C + [CH2]CC(C)(C)C", "enthalpy_of_homolysis_ev": 3.819}
{"bond": "C-C", "radicals_formed": "[CH2]CCC(C)C + [CH2]C(C)(C)C", "enthalpy_of_homolysis_ev": 3.847}
{"bond": "C-C", "radicals_formed": "[CH2]CCCC(C)C + tert-butyl radical (C[C](C)C)", "enthalpy_of_homolysis_ev": 3.718}
{"bond": "C-C", "radicals_formed": "C[C](C)CCCCC(C)C + methyl radical ([CH3])", "enthalpy_of_homolysis_ev": 3.779}
{"bond": "C-H", "radicals_formed": "[CH2]C(C)CCCCC(C)(C)C + hydrogen atom ([H])", "enthalpy_of_homolysis_ev": 4.409}
{"bond": "C-H", "radicals_formed": "C[C](C)CCCCC(C)(C)C + hydrogen atom ([H])", "enthalpy_of_homolysis_ev": 4.193}
{"bond": "C-H", "radicals_formed": "CC(C)[CH]CCCC(C)(C)C + hydrogen atom ([H])", "enthalpy_of_homolysis_ev": 4.293}
{"bond": "C-H", "radicals_formed": "CC(C)C[CH]CCC(C)(C)C + hydrogen atom ([H])", "enthalpy_of_homolysis_ev": 4.274}
{"bond": "C-H", "radicals_formed": "CC(C)CC[CH]CC(C)(C)C + hydrogen atom ([H])", "enthalpy_of_homolysis_ev": 4.268}
{"bond": "C-H", "radicals_formed": "CC(C)CCC[CH]C(C)(C)C + hydrogen atom ([H])", "enthalpy_of_homolysis_ev": 4.309}
{"bond": "C-H", "radicals_formed": "[CH2]C(C)(C)CCCCC(C)C + hydrogen atom ([H])", "enthalpy_of_homolysis_ev": 4.420}